Bond strengths of COCCC(C)NC(C)=O, computed (isolated molecules, 298.15 K, some bonds left out, machine-learned potential, ±0.5 kcal/mol)

bond: radicals formed, bond dissociation enthalpy (kcal/mol)
- N-H: COCCC(C)[N]C(C)=O + [H], 108.9
- C-H: [CH2]C(CCOC)NC(C)=O + [H], 102.5
- C-H: COC[CH]C(C)NC(C)=O + [H], 101.2
- C-H: [CH2]C(=O)NC(C)CCOC + [H], 98.4
- C-H: [CH2]OCCC(C)NC(C)=O + [H], 97.9
- C-N: COCCC(C)[NH] + C[C]=O, 97.5
- C-N: C[CH]CCOC + CC([NH])=O, 97.5
- C-H: CO[CH]CC(C)NC(C)=O + [H], 95.3
- C-H: COCC[C](C)NC(C)=O + [H], 93.8
- C-C: [CH2]OC + [CH2]C(C)NC(C)=O, 88.6
- C-C: COCCC(C)N[C]=O + [CH3], 88.0
- C-O: C[O] + [CH2]CC(C)NC(C)=O, 87.3
- C-C: [CH2]COC + C[CH]NC(C)=O, 85.7
- C-C: COCC[CH]NC(C)=O + [CH3], 82.7